Conformers, calculated (gas phase, atoms numbered as in the SMILES, hydrogens last, ±0.4 kJ/mol):

**NC[C@@H](C=O)OC(F)(F)F**

{"conformer": "1", "shape": "H11-N1-C2-C3 -62°; N1-C2-C3-C4 177°; C2-C3-C4-O5 -71°; C2-C3-O6-C7 150°; C3-O6-C7-F8 -66°", "delta_e_kj_per_mol": 0.00}
{"conformer": "2", "shape": "H11-N1-C2-C3 -55°; N1-C2-C3-C4 -61°; C2-C3-C4-O5 -34°; C2-C3-O6-C7 131°; C3-O6-C7-F8 59°", "delta_e_kj_per_mol": 1.59}
{"conformer": "3", "shape": "H11-N1-C2-C3 -76°; N1-C2-C3-C4 -60°; C2-C3-C4-O5 -64°; C2-C3-O6-C7 68°; C3-O6-C7-F8 165°", "delta_e_kj_per_mol": 2.53}
{"conformer": "4", "shape": "H11-N1-C2-C3 65°; N1-C2-C3-C4 67°; C2-C3-C4-O5 -67°; C2-C3-O6-C7 108°; C3-O6-C7-F8 -177°", "delta_e_kj_per_mol": 5.30}
{"conformer": "5", "shape": "H11-N1-C2-C3 -64°; N1-C2-C3-C4 -55°; C2-C3-C4-O5 130°; C2-C3-O6-C7 138°; C3-O6-C7-F8 175°", "delta_e_kj_per_mol": 6.07}

**CCc1ccccc1NC(C)=O**

{"conformer": "1", "shape": "C1-C2-C3-C4 100°; C7-C8-N9-C10 5°; C8-N9-C10-C11 177°", "delta_e_kj_per_mol": 0.00}
{"conformer": "2", "shape": "C1-C2-C3-C4 -100°; C7-C8-N9-C10 -1°; C8-N9-C10-C11 180°", "delta_e_kj_per_mol": 0.23}
{"conformer": "3", "shape": "C1-C2-C3-C4 0°; C7-C8-N9-C10 -2°; C8-N9-C10-C11 -178°", "delta_e_kj_per_mol": 1.67}
{"conformer": "4", "shape": "C1-C2-C3-C4 101°; C7-C8-N9-C10 112°; C8-N9-C10-C11 -172°", "delta_e_kj_per_mol": 6.18}
{"conformer": "5", "shape": "C1-C2-C3-C4 16°; C7-C8-N9-C10 116°; C8-N9-C10-C11 -173°", "delta_e_kj_per_mol": 6.66}

**COc1cc(OC(=O)c2nnns2)c(O)cc1[Si](C)(C)C**

{"conformer": "1", "shape": "C1-O2-C3-C4 2°; C4-C5-O6-C7 -44°; C5-O6-C7-O8 6°; O6-C7-C9-N10 9°; C5-C14-O15-H26 5°", "delta_e_kj_per_mol": 0.00}
{"conformer": "2", "shape": "C1-O2-C3-C4 -1°; C4-C5-O6-C7 -132°; C5-O6-C7-O8 -6°; O6-C7-C9-N10 -8°; C5-C14-O15-H26 -48°; hydrogen bond O15-H···O8 1.87 Å", "delta_e_kj_per_mol": 0.21}
{"conformer": "3", "shape": "C1-O2-C3-C4 0°; C4-C5-O6-C7 130°; C5-O6-C7-O8 3°; O6-C7-C9-N10 180°; C5-C14-O15-H26 51°; hydrogen bond O15-H···O8 1.91 Å", "delta_e_kj_per_mol": 2.57}
{"conformer": "4", "shape": "C1-O2-C3-C4 0°; C4-C5-O6-C7 -114°; C5-O6-C7-O8 5°; O6-C7-C9-N10 -6°; C5-C14-O15-H26 -178°", "delta_e_kj_per_mol": 5.31}